Geometry, calculated (gas phase, Å, at the energy minimum):

25
C8H12O3S2
H -1.7516 2.6764 -2.3117
C -0.8715 -0.3399 -1.8514
C -2.7794 2.4415 -0.4872
C -1.6749 2.0213 -1.4457
H 0.5332 -1.9860 -0.2090
C 2.5993 -1.3732 0.0225
C -1.8300 0.5896 -1.8517
H 3.2412 0.6180 0.3199
H -2.0347 1.2182 0.8136
C 3.5137 -0.4258 0.2380
H 0.3684 -1.2630 3.4980
O -3.6223 3.2470 -0.7799
H 1.7836 -1.8888 2.6085
H -1.0957 -1.3582 -2.1433
S 0.5548 -0.2254 1.4057
C 0.7362 -1.6070 2.5348
S 0.8251 0.0018 -1.5233
H 2.8984 -2.4093 -0.0662
H 4.5605 -0.6760 0.3237
O -0.9175 -0.0521 1.2655
H -0.7013 2.1716 -0.9781
H -2.8216 0.2785 -2.1621
O -2.7710 1.8530 0.7107
C 1.1357 -1.0826 -0.1056
H 0.1216 -2.4297 2.1743
SMILES: C=C[C@H](S/C=C\CC(=O)O)[S@](C)=O

56
C18H34N2OS
C 1.3100 -1.3005 0.8682
H 1.1115 -0.7595 -5.5959
O -0.8671 -0.0654 3.7086
C -0.5850 1.2593 4.1265
N -0.0317 -1.3732 -1.1929
C 0.2665 1.1468 -5.1524
H -0.1326 -1.8254 3.1635
H 0.2992 -3.0892 -2.2227
H -1.0626 0.7535 6.1239
H 0.5651 -1.3679 5.6863
C 0.3447 -0.3578 -4.9298
C 1.5201 -0.6772 3.8784
H -1.0408 -3.0830 -1.2800
H 2.3343 -1.1589 1.2199
H -0.3166 2.3366 5.9556
H 0.0967 1.3268 -6.2160
H -2.4461 -0.0623 -0.8559
H -2.0663 -0.6713 -3.8125
C -0.2681 1.3001 5.6114
C -0.5178 2.0061 -2.8590
H -1.4837 1.8424 3.9237
C 1.2694 -1.0214 -0.6265
H 1.6008 -0.2491 -3.1956
H -0.5923 -0.8261 -5.2395
N -0.0759 -2.7886 -1.3253
H 1.1745 0.6718 7.0636
H -0.3806 1.0556 -0.9649
H 2.1420 -1.5192 3.5695
H 2.2836 -1.0556 5.8478
C -1.8504 -0.8883 -2.7688
H 1.4409 0.0423 -0.8023
C -0.3641 -0.6168 -2.4218
H 2.0595 0.2249 3.5710
H -3.9380 1.8320 -1.2365
H 0.2278 1.6978 3.5387
H 0.5294 2.3024 -2.7408
H 1.8777 1.3841 5.6281
C -0.7801 0.8151 -1.9503
H -1.1143 2.8305 -2.4615
C 0.3483 -0.4077 1.6420
C 0.6995 -0.7847 -3.5080
C 1.3630 -0.6784 5.3994
C -0.8084 1.8788 -4.3554
H 0.9802 -1.8422 -3.5455
C -2.2393 0.2870 -1.8626
C 0.2047 -0.7869 3.1091
S -3.6483 1.2736 -2.4162
H 1.0550 -2.3506 1.0264
H 0.6770 0.6354 1.5702
H -0.6387 -0.4693 1.1818
H -1.7831 1.4174 -4.5240
H -2.2618 -1.8650 -2.5229
H -0.8919 2.8912 -4.7558
H 2.0754 -1.5684 -1.1316
C 1.0886 0.7098 5.9759
H 1.2403 1.5889 -4.9169
SMILES: NN(CCC[C@H]1CCCCCO1)[C@]12CCCCC[C@H]1[C@@H](S)C2

25
C7H15NO2
C -1.8706 2.5108 -1.1884
H 0.8284 -3.1409 0.8595
N -0.3190 1.1333 2.0347
H -2.9296 2.7943 -1.3299
H 1.4496 1.3736 0.8436
C 1.3600 -1.2462 -0.0160
H 1.7500 -0.8450 0.9235
H 0.1980 -3.2895 -1.3324
C -0.0635 -0.7572 -0.2470
H -0.1210 1.8011 2.7665
H 2.4861 -3.0564 0.2673
C -1.6502 1.1302 -0.6426
C 1.4618 -2.7601 0.0510
H -2.1239 0.4405 -1.3504
H 0.0158 0.2379 2.3658
O 1.1367 -3.3974 -1.1754
C -0.1942 0.7588 -0.4023
H 0.1993 2.5838 0.6396
H 0.3886 1.0690 -1.2737
C 0.3660 1.5203 0.7994
O -0.9936 3.2895 -1.4787
H -0.7069 -1.0956 0.5723
H -0.4576 -1.2156 -1.1589
H 2.0115 -0.8827 -0.8138
H -2.2219 1.0436 0.2864
SMILES: NC[C@H](CC=O)CCCO

16
C6H7NO2
C 0.1339 -0.6889 0.5347
O 0.1012 1.5042 1.3955
H -0.7412 -3.4880 -0.4252
C -0.0555 2.7826 0.9697
H -0.4054 3.7094 -0.9633
O -0.1530 -1.2839 -1.6512
N 0.0496 -1.5750 -0.4295
H 0.3075 -1.0489 1.5344
C -0.2188 1.4728 -0.8271
H 0.9984 -3.3845 -0.7456
H 0.3890 -3.1559 0.9198
C -0.2528 2.8246 -0.3719
C 0.1858 -3.0030 -0.1356
H -0.3355 1.0880 -1.8217
H -0.0021 3.5385 1.7309
C -0.0012 0.7079 0.2860
SMILES: C/[N+]([O-])=C/c1ccco1

16
C6H7NO2
N 1.8742 0.6558 0.5123
H 1.9939 -1.1949 -0.2718
O -1.0294 0.3163 0.0092
C -0.6787 -1.7290 -0.8235
H 1.8360 2.5279 1.3308
C 1.1036 1.8390 0.9314
H -0.1721 -2.6225 -1.1422
C -2.0752 -1.4482 -0.8814
C -0.0835 -0.6257 -0.2748
H 0.5891 2.2632 0.0752
C -2.2313 -0.2046 -0.3676
O 3.1331 0.7295 0.6898
H -3.0833 0.4284 -0.2055
H -2.8573 -2.0846 -1.2540
C 1.3054 -0.4068 -0.0123
H 0.3754 1.5564 1.6846
SMILES: C/[N+]([O-])=C\c1ccco1

25
C8H13BrO2S
C -0.3878 -0.4032 -1.3543
C -0.0260 1.5241 0.4679
O 1.6779 -1.0897 0.1103
C -1.2949 -1.1287 1.0913
H 2.2128 0.8999 -1.7760
H -0.7409 -0.5093 -2.3718
H -2.3080 -1.2245 1.4850
C -0.5879 1.1684 1.8333
H -1.6181 1.5102 1.9262
O 1.1022 -2.4212 -1.9001
H 1.8158 -0.0683 -3.2361
H 3.1979 -0.5279 -2.2045
H -0.8142 -0.5434 3.1076
H -0.8924 -2.1385 1.0173
Br 0.3788 2.1669 3.2061
H 0.5840 -0.5903 2.0396
S 1.1907 -1.1543 -1.2375
H 1.0212 1.2259 0.4445
C -1.4543 -0.5124 -0.2904
H -1.4485 1.4942 -1.2146
H -2.4253 -0.6998 -0.7276
C -0.8490 0.8302 -0.6072
C -0.4660 -0.3171 2.1011
H -0.0697 2.6001 0.3111
C 2.2017 -0.0915 -2.2209
SMILES: CS(=O)(=O)[C@H]1[C@H]2CC[C@@H](Br)C[C@H]21